Tautomers (computed, isolated molecules, 298.15 K, ±0.4 to 0.9 kcal/mol)

{"tautomer_a": "C#CN1CCC(C(C)(C)NC(=O)c2ccccc2)O1", "tautomer_b": "C#CN1CCC(C(C)(C)N=C(O)c2ccccc2)O1", "delta_h_a_to_b_kcal_per_mol": 13.6, "delta_g_a_to_b_kcal_per_mol": 13.6, "b_at_equilibrium": "<1"}
{"tautomer_a": "C#CNC#CC1CNCC(C(N)C(=O)OC)C1", "tautomer_b": "C#CNC#CC1CNCC(C(=N)C(O)OC)C1", "delta_h_a_to_b_kcal_per_mol": 19.4, "delta_g_a_to_b_kcal_per_mol": 19.5, "b_at_equilibrium": "<1"}
{"tautomer_a": "C#CNC#CC1CNCC(C(N)C(=O)OC)C1", "tautomer_b": "C#CNC#CC1CNCC(=C(N)C(O)OC)C1", "delta_h_a_to_b_kcal_per_mol": 24.0, "delta_g_a_to_b_kcal_per_mol": 23.5, "b_at_equilibrium": "<1"}
{"tautomer_a": "C#CNC(=Nc1nccs1)c1nsc(CO)n1", "tautomer_b": "C#CN=C(N=c1[nH]ccs1)c1nsc(CO)n1", "delta_h_a_to_b_kcal_per_mol": 3.8, "delta_g_a_to_b_kcal_per_mol": 4.0, "b_at_equilibrium": "<1"}
{"tautomer_a": "C#CNC(=Nc1nccs1)c1nsc(CO)n1", "tautomer_b": "C#CN=C(Nc1nccs1)c1nsc(CO)n1", "delta_h_a_to_b_kcal_per_mol": -3.0, "delta_g_a_to_b_kcal_per_mol": -3.0, "b_at_equilibrium": ">99"}
{"tautomer_a": "C#CNCSc1nc(Sc2cc(C=NO)ncn2)n(C=O)n1", "tautomer_b": "C#CNCSc1nc(Sc2cc(CN=O)ncn2)n(C=O)n1", "delta_h_a_to_b_kcal_per_mol": 19.1, "delta_g_a_to_b_kcal_per_mol": 18.5, "b_at_equilibrium": "<1"}
{"tautomer_a": "C#CNCSc1nc(Sc2cc(C=NO)ncn2)n(C=O)n1", "tautomer_b": "C#CNCSc1nc(SC2=CC(=CN=O)N=CN2)n(C=O)n1", "delta_h_a_to_b_kcal_per_mol": 25.6, "delta_g_a_to_b_kcal_per_mol": 25.7, "b_at_equilibrium": "<1"}
{"tautomer_a": "C#CNCSc1nc(Sc2cc(C=NO)ncn2)n(C=O)n1", "tautomer_b": "C#CNCSc1nc(SC2=CC(=C=NO)N=CN2)n(C=O)n1", "delta_h_a_to_b_kcal_per_mol": 37.1, "delta_g_a_to_b_kcal_per_mol": 36.3, "b_at_equilibrium": "<1"}
{"tautomer_a": "C#CNc1c[nH]nc1C(B(O)O)c1nnsn1", "tautomer_b": "C#CNc1cn[nH]c1C(B(O)O)c1nnsn1", "delta_h_a_to_b_kcal_per_mol": 3.4, "delta_g_a_to_b_kcal_per_mol": 3.6, "b_at_equilibrium": "<1"}
{"tautomer_a": "C#CNc1cccc(C(N)=O)c1C=C", "tautomer_b": "C#CNc1cccc(C(=N)O)c1C=C", "delta_h_a_to_b_kcal_per_mol": 11.2, "delta_g_a_to_b_kcal_per_mol": 11.9, "b_at_equilibrium": "<1"}
{"tautomer_a": "C#CNc1cnn(C(F)(F)F)n1", "tautomer_b": "C#CN=c1cnn(C(F)(F)F)[nH]1", "delta_h_a_to_b_kcal_per_mol": 14.9, "delta_g_a_to_b_kcal_per_mol": 15.8, "b_at_equilibrium": "<1"}
{"tautomer_a": "C#CNc1n[nH]c(F)n1", "tautomer_b": "C#CN=c1nc(F)[nH][nH]1", "delta_h_a_to_b_kcal_per_mol": 14.3, "delta_g_a_to_b_kcal_per_mol": 15.2, "b_at_equilibrium": "<1"}
{"tautomer_a": "C#CNc1n[nH]c(F)n1", "tautomer_b": "C#CN=c1[nH]nc(F)[nH]1", "delta_h_a_to_b_kcal_per_mol": 5.0, "delta_g_a_to_b_kcal_per_mol": 5.2, "b_at_equilibrium": "<1"}
{"tautomer_a": "C#CNc1n[nH]c(F)n1", "tautomer_b": "C#CNc1nnc(F)[nH]1", "delta_h_a_to_b_kcal_per_mol": 7.2, "delta_g_a_to_b_kcal_per_mol": 7.1, "b_at_equilibrium": "<1"}
{"tautomer_a": "C#CNc1n[nH]c(F)n1", "tautomer_b": "C#CNc1nc(F)n[nH]1", "delta_h_a_to_b_kcal_per_mol": -3.2, "delta_g_a_to_b_kcal_per_mol": -3.1, "b_at_equilibrium": ">99"}